**Computed geometry (isolated molecules, Å, at the energy minimum)**

33
C14H13N3O3
H -2.186 -2.285 0.420
C 2.051 -0.750 1.716
C 1.780 -2.021 -0.662
C 1.861 -2.124 1.611
C -1.624 0.999 -1.098
H 1.686 -2.558 -1.598
H -2.442 1.051 -3.073
H -2.438 0.615 1.354
O -1.644 -2.698 2.702
C 0.521 2.049 -0.807
C 2.243 1.492 0.653
C -0.536 2.058 -2.958
C -0.571 1.361 -0.268
C 0.532 2.428 -2.143
N 1.605 2.402 0.027
H -3.737 -0.479 0.859
O -0.979 -0.639 2.854
H 1.371 2.985 -2.533
H 3.009 1.829 1.348
H 1.809 -2.736 2.502
H -0.550 1.108 0.782
O -2.718 0.292 -0.678
H -0.531 2.335 -4.002
C -1.608 1.341 -2.450
N -1.443 -1.590 2.237
H -0.812 -1.153 0.317
C -2.714 -0.174 0.655
C 1.937 -0.643 -0.664
C 2.068 0.019 0.557
C -1.765 -1.361 0.799
H 1.950 -0.097 -1.597
H 2.149 -0.290 2.690
N 1.724 -2.765 0.449
SMILES: O=[N+]([O-])CCOc1cccc(/N=C\c2ccncc2)c1

24
C9H10N2O3
C -0.147 -1.044 0.570
H 1.924 2.051 -1.585
C -2.470 -1.130 1.286
C -1.286 -1.766 0.943
H 1.216 0.427 -1.831
O -0.417 3.130 -1.488
H 3.760 -1.998 -0.883
H 0.952 -2.926 0.431
N -0.125 2.016 -1.901
O -0.764 1.383 -2.724
C -1.396 0.986 0.918
C 1.105 1.382 -1.332
H -1.235 -2.847 0.959
H -1.439 2.067 0.908
N 2.097 -1.399 -0.286
H 1.899 0.824 0.542
H -3.438 0.771 1.534
O 3.012 -2.443 -0.480
C -2.526 0.256 1.270
C 1.023 -1.858 0.235
C -0.200 0.365 0.565
C 0.962 1.238 0.176
H 0.827 2.229 0.606
H -3.336 -1.712 1.565
SMILES: O=[N+]([O-])CCc1ccccc1/C=N/O